A distorted molecule, calculated positions (Å), relaxed positions (Å), forces (meV/Å, ±9) and work on the way back, half of force times distance (meV). Atoms in the order of the SMILES, hydrogens last

C[S@@](=O)[C@@H]1C=CCOO1

Positions:
C1 -0.646 -1.590 -2.149
S2 0.212 -1.580 -0.621
O3 1.568 -2.110 -0.872
C4 0.352 0.210 -0.453
C5 1.176 0.457 0.794
C6 0.740 1.035 1.872
C7 -0.808 1.345 1.793
O8 -1.488 0.559 0.933
O9 -0.872 0.819 -0.326
H10 -0.869 -2.555 -2.449
H11 0.034 -1.114 -2.913
H12 -1.563 -1.000 -2.085
H13 0.869 0.480 -1.310
H14 2.296 0.265 0.707
H15 1.289 1.415 2.674
H16 -0.991 2.425 1.703
H17 -1.256 1.037 2.724

Relaxed positions:
C1 -0.627 -1.567 -2.196
S2 0.198 -1.654 -0.606
O3 1.585 -2.122 -0.858
C4 0.379 0.174 -0.409
C5 1.213 0.472 0.791
C6 0.661 1.082 1.837
C7 -0.809 1.363 1.845
O8 -1.480 0.551 0.895
O9 -0.859 0.838 -0.392
H10 -0.834 -2.588 -2.503
H11 0.045 -1.091 -2.909
H12 -1.553 -1.007 -2.084
H13 0.868 0.511 -1.328
H14 2.253 0.186 0.759
H15 1.246 1.366 2.701
H16 -1.028 2.418 1.666
H17 -1.259 1.065 2.792

Forces:
C1 743 2798 -1206
S2 -701 -1444 1041
O3 416 206 -196
C4 170 -1207 3592
C5 4021 -809 -1813
C6 -4302 869 -909
C7 1936 903 3059
O8 -5 -1029 -1088
O9 -1087 970 -2499
H10 -321 -1977 -367
H11 -643 -492 630
H12 78 -46 168
H13 614 1275 -1687
H14 -1666 -45 -52
H15 836 188 1050
H16 5 -217 -435
H17 -97 58 711

Work:
C1 68
S2 66
O3 1
C4 103
C5 71
C6 206
C7 87
O8 25
O9 85
H10 37
H11 -8
H12 1
H13 35
H14 36
H15 -8
H16 9
H17 25

Sum of the work: 837 meV. Energy above the relaxed shape: 838 meV